**Reaction energies, computed (gas phase, 298.15 K, from a machine-learned potential, ±0.6 kcal/mol)**

reaction,heat of reaction (kcal/mol),ΔG (kcal/mol)
OCc1ncns1 + ClCl ⇌ OCc1nc(Cl)ns1 + Cl,-27.4,-27.2
OCc1ncns1 + O[N+](=O)[O-] ⇌ O=[N+]([O-])c1nsc(CO)n1 + O,-21.6,-20.7
OCc1ncns1 + ClCl ⇌ OC(Cl)c1ncns1 + Cl,-31.2,-30.3
OCc1ncns1 ⇌ O=Cc1ncns1 + [H][H],18.8,10.4